Bond dissociation enthalpy by substituent (calculated, isolated molecules, 298.15 K, ±0.02 eV):

substituent: molecule; product; bond dissociation enthalpy (eV)
methylthio: CSCC(C)C(F)(F)F; [CH2]C(CSC)C(F)(F)F + [H]; 4.454
ethyl: CCCC(C)C(F)(F)F; [CH2]C(CCC)C(F)(F)F + [H]; 4.442
carbamoyl: CC(CC(N)=O)C(F)(F)F; [CH2]C(CC(N)=O)C(F)(F)F + [H]; 4.467
formyl: CC(CC=O)C(F)(F)F; [CH2]C(CC=O)C(F)(F)F + [H]; 4.469
hydroxymethyl: CC(CCO)C(F)(F)F; [CH2]C(CCO)C(F)(F)F + [H]; 4.446

acetyl: CC(=O)c1cccc(C(=O)NCBr)c1; CC(=O)c1cccc(C(=O)[N]CBr)c1 + [H]; 4.661
ethyl: CCc1cccc(C(=O)NCBr)c1; CCc1cccc(C(=O)[N]CBr)c1 + [H]; 4.638
phenyl: O=C(NCBr)c1cccc(-c2ccccc2)c1; O=C([N]CBr)c1cccc(-c2ccccc2)c1 + [H]; 4.646
methylsulfonyl: CS(=O)(=O)c1cccc(C(=O)NCBr)c1; CS(=O)(=O)c1cccc(C(=O)[N]CBr)c1 + [H]; 4.665
acetamido: CC(=O)Nc1cccc(C(=O)NCBr)c1; CC(=O)Nc1cccc(C(=O)[N]CBr)c1 + [H]; 4.676

ethyl: CCCCCCCNC(C)=O; CCCCCC[CH]NC(C)=O + [H]; 4.046
acetoxy: CC(=O)NCCCCCOC(C)=O; CC(=O)N[CH]CCCCOC(C)=O + [H]; 4.154
dimethylamino: CC(=O)NCCCCCN(C)C; CC(=O)N[CH]CCCCN(C)C + [H]; 4.089
fluoro: CC(=O)NCCCCCF; CC(=O)N[CH]CCCCF + [H]; 3.975
acetamido: CC(=O)NCCCCCNC(C)=O; CC(=O)N[CH]CCCCNC(C)=O + [H]; 4.048